Deprotonation enthalpies of NC(=O)C1CCCCC1S (calculated, isolated molecules, 298.15 K, ±2 kJ/mol):

ion formed	atom	deprotonation enthalpy (kJ/mol)
NC(=O)C1CCCCC1[S-]	S	1423.4
[NH-]C(=O)C1CCCCC1S	N	1480.6
NC(=O)[C-]1CCCCC1S	C	1534.4